Proton affinity by substituent, computed (isolated molecules, 298.15 K, ±0.5 kcal/mol)

substituent: molecule | product | proton affinity (kcal/mol)
cyano: CC(=O)C1CN(C#N)CCO1 | CC(=O)C1C[NH+](C#N)CCO1 | 196.9
trifluoromethyl: CC(=O)C1CN(C(F)(F)F)CCO1 | CC(=O)C1C[NH+](C(F)(F)F)CCO1 | 207.9
acetoxy: CC(=O)ON1CCOC(C(C)=O)C1 | CC(=O)O[NH+]1CCOC(C(C)=O)C1 | 218.6
acetamido: CC(=O)NN1CCOC(C(C)=O)C1 | CC(=O)N[NH+]1CCOC(C(C)=O)C1 | 220.6
hydroxymethyl: CC(=O)C1CN(CO)CCO1 | CC(=O)C1C[NH+](CO)CCO1 | 221.4
vinyl: C=CN1CCOC(C(C)=O)C1 | C=C[NH+]1CCOC(C(C)=O)C1 | 223.1
H: CC(=O)C1CNCCO1 | CC(=O)C1C[NH2+]CCO1 | 226.2
isopropyl: CC(=O)C1CN(C(C)C)CCO1 | CC(=O)C1C[NH+](C(C)C)CCO1 | 228.8